**Bonds broken and formed (calculated, gas phase, 298.15 K, bond dissociation enthalpies in kJ/mol, ±2 kJ/mol)**

CCc1cncnn1 + ammonia (N) → Nc1cncnn1 + ethane (CC)
Broken: C-C in CCc1cncnn1 423.9, N-H in ammonia (N) 448.6
Formed: C-N in Nc1cncnn1 445.8, C-H in ethane (CC) 422.8
ΔH = 872.5 - 868.6 = 3.9 kJ/mol